Computed effects of one substituent (isolated molecules, 298.15 K, from a machine-learned potential, ±0.02 eV):

**Bond dissociation enthalpy**

{"substituent": "phenyl", "molecule": "FC(F)(F)CCCc1ccccc1", "product": "FC(F)(F)CC[CH]c1ccccc1 + [H]", "bond_dissociation_enthalpy_ev": 3.838}
{"substituent": "ethynyl", "molecule": "C#CCCCC(F)(F)F", "product": "C#C[CH]CCC(F)(F)F + [H]", "bond_dissociation_enthalpy_ev": 3.869}
{"substituent": "dimethylamino", "molecule": "CN(C)CCCC(F)(F)F", "product": "CN(C)[CH]CCC(F)(F)F + [H]", "bond_dissociation_enthalpy_ev": 4.009}
{"substituent": "methoxycarbonyl", "molecule": "COC(=O)CCCC(F)(F)F", "product": "COC(=O)[CH]CCC(F)(F)F + [H]", "bond_dissociation_enthalpy_ev": 4.118}
{"substituent": "carboxy", "molecule": "O=C(O)CCCC(F)(F)F", "product": "O=C(O)[CH]CCC(F)(F)F + [H]", "bond_dissociation_enthalpy_ev": 4.119}
{"substituent": "cyclopropyl", "molecule": "FC(F)(F)CCCC1CC1", "product": "FC(F)(F)CC[CH]C1CC1 + [H]", "bond_dissociation_enthalpy_ev": 4.223}
{"substituent": "chloro", "molecule": "FC(F)(F)CCCCl", "product": "FC(F)(F)CC[CH]Cl + [H]", "bond_dissociation_enthalpy_ev": 4.247}
{"substituent": "acetoxy", "molecule": "CC(=O)OCCCC(F)(F)F", "product": "CC(=O)O[CH]CCC(F)(F)F + [H]", "bond_dissociation_enthalpy_ev": 4.264}
{"substituent": "allyl", "molecule": "C=CCCCCC(F)(F)F", "product": "C=CC[CH]CCC(F)(F)F + [H]", "bond_dissociation_enthalpy_ev": 4.318}
{"substituent": "benzyl", "molecule": "FC(F)(F)CCCCc1ccccc1", "product": "FC(F)(F)CC[CH]Cc1ccccc1 + [H]", "bond_dissociation_enthalpy_ev": 4.318}
{"substituent": "tert-butyl", "molecule": "CC(C)(C)CCCC(F)(F)F", "product": "CC(C)(C)[CH]CCC(F)(F)F + [H]", "bond_dissociation_enthalpy_ev": 4.322}
{"substituent": "H", "molecule": "CCCC(F)(F)F", "product": "[CH2]CCC(F)(F)F + [H]", "bond_dissociation_enthalpy_ev": 4.416}

{"substituent": "methoxycarbonyl", "molecule": "C#Cc1ccc2ccc(C(=O)OC)nc2c1", "product": "C#Cc1[c]cc2ccc(C(=O)OC)nc2c1 + [H]", "bond_dissociation_enthalpy_ev": 4.957}
{"substituent": "isopropyl", "molecule": "C#Cc1ccc2ccc(C(C)C)nc2c1", "product": "C#Cc1[c]cc2ccc(C(C)C)nc2c1 + [H]", "bond_dissociation_enthalpy_ev": 4.957}
{"substituent": "methyl", "molecule": "C#Cc1ccc2ccc(C)nc2c1", "product": "C#Cc1[c]cc2ccc(C)nc2c1 + [H]", "bond_dissociation_enthalpy_ev": 4.957}
{"substituent": "cyclopropyl", "molecule": "C#Cc1ccc2ccc(C3CC3)nc2c1", "product": "C#Cc1[c]cc2ccc(C3CC3)nc2c1 + [H]", "bond_dissociation_enthalpy_ev": 4.957}
{"substituent": "aminomethyl", "molecule": "C#Cc1ccc2ccc(CN)nc2c1", "product": "C#Cc1[c]cc2ccc(CN)nc2c1 + [H]", "bond_dissociation_enthalpy_ev": 4.958}
{"substituent": "acetyl", "molecule": "C#Cc1ccc2ccc(C(C)=O)nc2c1", "product": "C#Cc1[c]cc2ccc(C(C)=O)nc2c1 + [H]", "bond_dissociation_enthalpy_ev": 4.959}
{"substituent": "methylthio", "molecule": "C#Cc1ccc2ccc(SC)nc2c1", "product": "C#Cc1[c]cc2ccc(SC)nc2c1 + [H]", "bond_dissociation_enthalpy_ev": 4.963}
{"substituent": "mercapto", "molecule": "C#Cc1ccc2ccc(S)nc2c1", "product": "C#Cc1[c]cc2ccc(S)nc2c1 + [H]", "bond_dissociation_enthalpy_ev": 4.964}
{"substituent": "methoxy", "molecule": "C#Cc1ccc2ccc(OC)nc2c1", "product": "C#Cc1[c]cc2ccc(OC)nc2c1 + [H]", "bond_dissociation_enthalpy_ev": 4.965}
{"substituent": "bromo", "molecule": "C#Cc1ccc2ccc(Br)nc2c1", "product": "C#Cc1[c]cc2ccc(Br)nc2c1 + [H]", "bond_dissociation_enthalpy_ev": 4.965}
{"substituent": "nitro", "molecule": "C#Cc1ccc2ccc([N+](=O)[O-])nc2c1", "product": "C#Cc1[c]cc2ccc([N+](=O)[O-])nc2c1 + [H]", "bond_dissociation_enthalpy_ev": 4.966}
{"substituent": "methylsulfonyl", "molecule": "C#Cc1ccc2ccc(S(C)(=O)=O)nc2c1", "product": "C#Cc1[c]cc2ccc(S(C)(=O)=O)nc2c1 + [H]", "bond_dissociation_enthalpy_ev": 4.966}

**Hydrolysis of the C(=O)-N bond with O**

{"substituent": "bromo", "molecule": "CCCC(=O)NCBr", "product": "CCCC(=O)O + NCBr", "reaction_enthalpy_ev": 0.049}
{"substituent": "trifluoromethyl", "molecule": "CCCC(=O)NCC(F)(F)F", "product": "CCCC(=O)O + NCC(F)(F)F", "reaction_enthalpy_ev": 0.152}
{"substituent": "mercapto", "molecule": "CCCC(=O)NCS", "product": "CCCC(=O)O + NCS", "reaction_enthalpy_ev": 0.227}
{"substituent": "carboxy", "molecule": "CCCC(=O)NCC(=O)O", "product": "CCCC(=O)O + NCC(=O)O", "reaction_enthalpy_ev": 0.235}
{"substituent": "hydroxy", "molecule": "CCCC(=O)NCO", "product": "CCCC(=O)O + NCO", "reaction_enthalpy_ev": 0.248}
{"substituent": "methoxycarbonyl", "molecule": "CCCC(=O)NCC(=O)OC", "product": "CCCC(=O)O + COC(=O)CN", "reaction_enthalpy_ev": 0.250}
{"substituent": "hydroxymethyl", "molecule": "CCCC(=O)NCCO", "product": "CCCC(=O)O + NCCO", "reaction_enthalpy_ev": 0.263}
{"substituent": "amino", "molecule": "CCCC(=O)NCN", "product": "CCCC(=O)O + NCN", "reaction_enthalpy_ev": 0.265}
{"substituent": "4-(trifluoromethyl)phenyl", "molecule": "CCCC(=O)NCc1ccc(C(F)(F)F)cc1", "product": "CCCC(=O)O + NCc1ccc(C(F)(F)F)cc1", "reaction_enthalpy_ev": 0.273}
{"substituent": "isopropyl", "molecule": "CCCC(=O)NCC(C)C", "product": "CC(C)CN + CCCC(=O)O", "reaction_enthalpy_ev": 0.295}
{"substituent": "aminomethyl", "molecule": "CCCC(=O)NCCN", "product": "CCCC(=O)O + NCCN", "reaction_enthalpy_ev": 0.298}
{"substituent": "benzyl", "molecule": "CCCC(=O)NCCc1ccccc1", "product": "CCCC(=O)O + NCCc1ccccc1", "reaction_enthalpy_ev": 0.307}